# Boat cut from calcium oxide, Ca15O15, heated, 1.5 ps at each temperature, computed

temperature (K)  bonds left from before heating  pieces  outcome
300              100%                            1       bends but holds
700              100%                            1       bends but holds
1100             100%                            1       bends but holds
1600             96%                             1       bends but holds
2200             91%                             1       bends but holds


# Bracelet cut from zinc sulfide, Zn18S18

Root-mean-square spreads of the atoms along three axes (Å): as cut 6.0 × 5.0 × 1.1, relaxed 3.7 × 2.4 × 1.5

Energy released: 32.6 eV, ±2%

As cut (Å):
Zn (-10.74, -0.00, -0.02); S (-9.41, -1.34, -1.33); S (-9.45, 1.36, 1.37); Zn (-8.07, -2.69, 0.00); Zn (-8.09, 2.72, -0.02); S (-6.70, -4.04, -1.36); S (-6.72, 4.03, 1.36); Zn (-5.38, -5.37, 0.01); Zn (-5.38, 5.37, -0.02); S (-4.06, -6.73, -1.34); S (-4.04, 6.73, 1.35); Zn (-2.65, -8.08, -0.04); Zn (-2.70, 8.05, -0.00); S (-1.35, -6.71, 1.33); S (-1.33, 6.75, -1.35); Zn (0.02, -5.41, 0.03); Zn (-0.01, 5.36, 0.01); S (1.31, -6.73, -1.36); S (1.32, 6.76, 1.39); Zn (2.69, -8.09, 0.02); Zn (2.66, 8.12, 0.01); S (4.02, -6.72, 1.35); S (4.06, 4.03, 1.34); S (4.01, 6.75, -1.32); Zn (5.38, -5.37, 0.00); Zn (5.37, -0.01, -0.02); Zn (5.36, 5.34, 0.03); S (6.73, -4.03, 1.33); S (6.70, -1.36, -1.37); S (6.71, 1.32, 1.34); S (6.72, 4.02, -1.31); Zn (8.09, -2.69, 0.00); Zn (8.07, -0.01, -2.65); Zn (8.06, 0.03, 2.65); Zn (8.10, 2.72, 0.01); S (9.43, -1.34, 1.37)

Relaxed (Å):
Zn (-6.00, -1.36, -0.14); S (-6.09, -1.38, -2.28); S (-5.98, -1.25, 1.99); Zn (-4.09, -0.60, -2.43); Zn (-3.80, -1.30, 2.22); S (-2.32, -0.91, -0.78); S (-2.41, 0.43, 2.79); Zn (-1.33, -2.58, 0.45); Zn (-1.98, 1.20, 0.64); S (-2.71, -3.44, 2.08); S (-2.59, 3.13, -0.30); Zn (-1.13, -2.83, 3.40); Zn (-2.76, 2.19, -2.17); S (0.63, -1.80, 4.13); S (-2.77, 0.73, -3.81); Zn (-0.22, -0.14, 2.81); Zn (-1.10, -0.31, -2.65); S (0.52, 0.78, 0.85); S (0.97, -1.04, -2.83); Zn (1.42, -0.93, -0.53); Zn (2.29, 0.51, -3.59); S (0.89, -2.99, 0.36); S (2.44, 3.71, -0.97); S (3.71, 1.83, -4.43); Zn (1.98, -2.56, 2.34); Zn (2.48, 1.93, 0.53); Zn (3.92, 2.86, -2.50); S (4.13, -2.62, 2.77); S (3.69, -0.01, -0.46); S (3.86, 3.01, 2.27); S (6.00, 3.14, -1.36); Zn (4.71, -1.20, 1.26); Zn (5.79, 1.07, -0.55); Zn (5.45, 1.57, 2.24); Zn (4.42, 3.80, 0.16); S (6.73, 0.08, 1.31)


# Fish cut from silicon, H38Si34, heated, 1.5 ps at each temperature

| temperature (K) | bonds left from before heating | pieces | outcome |
| --- | --- | --- | --- |
| 300 | 100% | 1 | holds its shape |
| 700 | 100% | 1 | holds its shape |
| 1100 | 100% | 1 | holds its shape |
| 1600 | 100% | 1 | holds its shape |
| 2200 | 100% | 1 | holds its shape |


# Pyramid cut from silicon carbide, C15H38Si13, heated, 1.5 ps at each temperature

temperature (K)  bonds left from before heating  pieces  outcome
300              100%                            1       holds its shape
700              100%                            1       holds its shape
1100             100%                            1       holds its shape
1600             100%                            1       holds its shape
2200             100%                            1       holds its shape